# Calculated conformers of CC(=O)COc1nc(C(C)(C)C)cnc1N(C)C (isolated molecules, atoms numbered as in the SMILES, hydrogens last, ±0.1 kcal/mol)

conformer  shape                                                                                         ΔE (kcal/mol)
1          C1-C2-C4-O5 23°; C2-C4-O5-C6 70°; C4-O5-C6-N7 -5°; N7-C8-C9-C10 180°; N14-C15-N16-C17 131°    0.00
2          C1-C2-C4-O5 -163°; C2-C4-O5-C6 68°; C4-O5-C6-N7 4°; N7-C8-C9-C10 179°; N14-C15-N16-C17 5°     0.13
3          C1-C2-C4-O5 22°; C2-C4-O5-C6 -172°; C4-O5-C6-N7 -1°; N7-C8-C9-C10 179°; N14-C15-N16-C17 6°    1.66
4          C1-C2-C4-O5 22°; C2-C4-O5-C6 70°; C4-O5-C6-N7 -3°; N7-C8-C9-C10 7°; N14-C15-N16-C17 130°      1.71
5          C1-C2-C4-O5 -172°; C2-C4-O5-C6 -172°; C4-O5-C6-N7 0°; N7-C8-C9-C10 60°; N14-C15-N16-C17 135°  2.45